Reaction energies, computed (gas phase, 298.15 K, machine-learned potential, ±1 kcal/mol):

{"reaction": "Cc1cnc(NC(=O)N(N)c2noc(C(=O)O)n2)cc1C(F)F + ClCl (chlorine) -> Cc1cnc(NC(=O)N(N)c2noc(C(=O)O)n2)cc1C(F)(F)Cl + Cl (hydrogen chloride)", "reaction_enthalpy_kcal_per_mol": -28.7}
{"reaction": "Cc1cnc(NC(=O)N(N)c2noc(C(=O)O)n2)cc1C(F)F + O[N+](=O)[O-] (nitric acid) -> Cc1cnc(NC(=O)N(N)c2noc(C(=O)O)n2)c([N+](=O)[O-])c1C(F)F + O (water)", "reaction_enthalpy_kcal_per_mol": -16.2}
{"reaction": "Cc1cnc(NC(=O)N(N)c2noc(C(=O)O)n2)cc1C(F)F + ClCl (chlorine) -> Cc1c(C(F)F)cc(NC(=O)N(N)c2noc(C(=O)O)n2)nc1Cl + Cl (hydrogen chloride)", "reaction_enthalpy_kcal_per_mol": -29.4}
{"reaction": "Cc1cnc(NC(=O)N(N)c2noc(C(=O)O)n2)cc1C(F)F + CO (methanol) -> COC(=O)c1nc(N(N)C(=O)Nc2cc(C(F)F)c(C)cn2)no1 + O (water)", "reaction_enthalpy_kcal_per_mol": -5.1}
{"reaction": "Cc1cnc(NC(=O)N(N)c2noc(C(=O)O)n2)cc1C(F)F -> Cc1cnc(NC(=O)N(N)c2ncon2)cc1C(F)F + O=C=O (carbon dioxide)", "reaction_enthalpy_kcal_per_mol": -12.5}
{"reaction": "Cc1cnc(NC(=O)N(N)c2noc(C(=O)O)n2)cc1C(F)F + C (methane) -> Cc1nc(N(N)C(=O)Nc2cc(C(F)F)c(C)cn2)no1 + O=CO (formic acid)", "reaction_enthalpy_kcal_per_mol": -4.3}
{"reaction": "Cc1cnc(NC(=O)N(N)c2noc(C(=O)O)n2)cc1C(F)F + CN (methylamine) -> CNC(=O)c1nc(N(N)C(=O)Nc2cc(C(F)F)c(C)cn2)no1 + O (water)", "reaction_enthalpy_kcal_per_mol": -12.7}
{"reaction": "Cc1cnc(NC(=O)N(N)c2noc(C(=O)O)n2)cc1C(F)F + ClCl (chlorine) -> Cc1cnc(NC(=O)N(N)c2noc(C(=O)O)n2)c(Cl)c1C(F)F + Cl (hydrogen chloride)", "reaction_enthalpy_kcal_per_mol": -21.3}
{"reaction": "Cc1cnc(NN)c(S(N)(=O)=O)c1P(C)CC=NO + ClCl (chlorine) -> Cc1cnc(NN)c(S(N)(=O)=O)c1P(CCl)CC=NO + Cl (hydrogen chloride)", "reaction_enthalpy_kcal_per_mol": -26.0}
{"reaction": "Cc1cnc(NN)c(S(N)(=O)=O)c1P(C)CC=NO + ClCl (chlorine) -> Cc1cnc(NN)c(S(N)(=O)=O)c1P(C)C(Cl)C=NO + Cl (hydrogen chloride)", "reaction_enthalpy_kcal_per_mol": -25.9}
{"reaction": "Cc1cnc(NN)c(S(N)(=O)=O)c1P(C)CC=NO + ClCl (chlorine) -> Cc1c(Cl)nc(NN)c(S(N)(=O)=O)c1P(C)CC=NO + Cl (hydrogen chloride)", "reaction_enthalpy_kcal_per_mol": -29.8}
{"reaction": "Cc1cnc(NN)c(S(N)(=O)=O)c1P(C)CC=NO + O[N+](=O)[O-] (nitric acid) -> Cc1c([N+](=O)[O-])nc(NN)c(S(N)(=O)=O)c1P(C)CC=NO + O (water)", "reaction_enthalpy_kcal_per_mol": -27.7}
{"reaction": "Cc1cnc(NN)c(S(N)(=O)=O)c1P(C)CC=NO + C (methane) -> C=NO + CCP(C)c1c(C)cnc(NN)c1S(N)(=O)=O", "reaction_enthalpy_kcal_per_mol": 7.2}
{"reaction": "Cc1cnc(NN)c(S(N)(=O)=O)c1P(C)CC=NO + [H][H] (hydrogen) -> Cc1cnc(NN)c(S(N)(=O)=O)c1P(C)CCNO", "reaction_enthalpy_kcal_per_mol": -11.2}
{"reaction": "Cc1cnc2c(CN)nncc2c1 + ClCl (chlorine) -> Cc1cnc2c(CN)nnc(Cl)c2c1 + Cl (hydrogen chloride)", "reaction_enthalpy_kcal_per_mol": -30.2}
{"reaction": "Cc1cnc2c(CN)nncc2c1 + O[N+](=O)[O-] (nitric acid) -> Cc1cc2cnnc(CN)c2nc1[N+](=O)[O-] + O (water)", "reaction_enthalpy_kcal_per_mol": -25.7}
{"reaction": "Cc1cnc2c(CN)nncc2c1 + ClCl (chlorine) -> Cc1cnc2c(C(N)Cl)nncc2c1 + Cl (hydrogen chloride)", "reaction_enthalpy_kcal_per_mol": -33.9}
{"reaction": "Cc1cnc2c(CN)nncc2c1 + C (methane) -> CN (methylamine) + Cc1cnc2c(C)nncc2c1", "reaction_enthalpy_kcal_per_mol": 3.9}
{"reaction": "Cc1cnc2c(CN)nncc2c1 + O[N+](=O)[O-] (nitric acid) -> Cc1cnc2c(CN)nncc2c1[N+](=O)[O-] + O (water)", "reaction_enthalpy_kcal_per_mol": -23.0}
{"reaction": "Cc1cnc2c(CN)nncc2c1 + ClCl (chlorine) -> NCc1nncc2cc(CCl)cnc12 + Cl (hydrogen chloride)", "reaction_enthalpy_kcal_per_mol": -25.5}
{"reaction": "Cc1cnc2c(CN)nncc2c1 + ClCl (chlorine) -> Cc1cc2cnnc(CN)c2nc1Cl + Cl (hydrogen chloride)", "reaction_enthalpy_kcal_per_mol": -31.3}